Reaction enthalpies from bond strengths (calculated, gas phase, 298.15 K, bond dissociation enthalpies in kJ/mol, machine-learned potential, ±2 kJ/mol)

O=C(C=CCS)CBr + hydrogen chloride, Cl → O=C(C=CCS)C(Cl)Br + hydrogen, [H][H]; broken C-H in O=C(C=CCS)CBr 386, Cl-H in hydrogen chloride, Cl 431; formed C-Cl in O=C(C=CCS)C(Cl)Br 299, H-H in hydrogen, [H][H] 435; ΔH 817 - 734 = 83 kJ/mol

CC1CCSC1NC(=O)c1ccccc1S(C)(=O)=O + hydrogen, [H][H] → CC1CCSC1NC=O + methylsulfonylbenzene, CS(=O)(=O)c1ccccc1; broken C-C in CC1CCSC1NC(=O)c1ccccc1S(C)(=O)=O 432, H-H in hydrogen, [H][H] 435; formed C-H in CC1CCSC1NC=O 393, C-H in methylsulfonylbenzene, CS(=O)(=O)c1ccccc1 479; ΔH 867 - 872 = -5 kJ/mol